## Geometry (computed, isolated molecules, Å, at the energy minimum)

### COC(=O)/N=C/C=C\c1ccccc1, C11H11NO2

25
C11H11NO2
C -1.35 -4.02 -3.10
O -2.00 -3.10 -2.22
C -1.25 -2.06 -1.87
O -0.13 -1.87 -2.27
N -1.99 -1.22 -1.01
C -1.27 -0.50 -0.24
C -1.89 0.43 0.69
C -1.23 1.33 1.44
C 0.20 1.64 1.41
C 0.84 1.95 2.62
C 2.20 2.24 2.64
C 2.93 2.25 1.46
C 2.30 1.97 0.25
C 0.94 1.68 0.23
H -1.06 -3.52 -4.02
H -2.08 -4.80 -3.30
H -0.46 -4.44 -2.63
H -0.18 -0.59 -0.24
H -2.97 0.34 0.78
H -1.81 1.89 2.17
H 0.28 1.95 3.54
H 2.68 2.47 3.58
H 3.99 2.48 1.48
H 2.86 2.00 -0.67
H 0.45 1.50 -0.72

Rotational constants (GHz): 1.640, 0.285, 0.253

### COC(=O)/N=C\C=C/c1ccccc1, C11H11NO2

25
C11H11NO2
C -4.06 2.49 -1.31
O -3.29 1.31 -1.08
C -3.17 0.97 0.21
O -3.62 1.61 1.13
N -2.52 -0.26 0.33
C -1.26 -0.29 0.54
C -0.38 0.86 0.68
C 0.96 0.81 0.66
C 1.79 -0.36 0.36
C 2.98 -0.55 1.07
C 3.78 -1.66 0.83
C 3.42 -2.58 -0.15
C 2.26 -2.38 -0.89
C 1.45 -1.28 -0.64
H -3.60 3.34 -0.81
H -4.06 2.63 -2.38
H -5.07 2.36 -0.93
H -0.81 -1.28 0.64
H -0.87 1.81 0.88
H 1.50 1.72 0.89
H 3.26 0.16 1.83
H 4.69 -1.80 1.40
H 4.05 -3.44 -0.34
H 1.99 -3.08 -1.67
H 0.57 -1.11 -1.24

Rotational constants (GHz): 2.103, 0.270, 0.259

### COC(=O)/N=C\C=C\c1ccccc1, C11H11NO2

25
C11H11NO2
C -1.80 4.42 0.34
O -1.68 3.58 -0.81
C -0.43 3.21 -1.09
O 0.54 3.53 -0.45
N -0.41 2.48 -2.29
C -0.15 1.23 -2.24
C 0.07 0.42 -1.06
C 0.29 -0.90 -1.16
C 0.54 -1.84 -0.07
C 0.72 -1.42 1.26
C 0.95 -2.34 2.26
C 0.99 -3.70 1.97
C 0.81 -4.13 0.66
C 0.59 -3.21 -0.35
H -1.43 3.91 1.23
H -1.22 5.34 0.20
H -2.85 4.64 0.44
H -0.10 0.71 -3.20
H 0.06 0.92 -0.10
H 0.28 -1.34 -2.16
H 0.71 -0.36 1.50
H 1.10 -2.00 3.28
H 1.16 -4.42 2.76
H 0.84 -5.19 0.43
H 0.45 -3.54 -1.37

Rotational constants (GHz): 1.673, 0.268, 0.243

### CC(C)(C)c1c([C@](N)(O)Cl)ccc2cc3ccccc3cc12, C19H20ClNO

42
C19H20ClNO
C -1.47 2.12 -1.37
C -1.77 1.14 -0.23
C -3.29 0.90 -0.17
C -1.48 1.82 1.13
C -0.98 -0.19 -0.32
C -1.47 -1.40 -0.79
C -2.51 -1.62 -1.88
N -2.19 -2.67 -2.82
O -2.67 -0.47 -2.63
Cl -4.10 -2.17 -1.14
C -0.92 -2.64 -0.31
C 0.18 -2.69 0.48
C 0.92 -1.49 0.71
C 2.18 -1.54 1.29
C 2.99 -0.41 1.40
C 4.29 -0.44 1.97
C 5.06 0.68 2.01
C 4.58 1.90 1.47
C 3.33 1.97 0.92
C 2.49 0.82 0.87
C 1.20 0.87 0.33
C 0.37 -0.25 0.26
H -0.41 2.36 -1.45
H -2.02 3.04 -1.20
H -1.79 1.70 -2.33
H -3.77 1.85 0.08
H -3.71 0.55 -1.09
H -3.53 0.19 0.63
H -2.20 2.63 1.26
H -0.49 2.24 1.22
H -1.61 1.11 1.95
H -1.20 -2.62 -3.06
H -2.38 -3.59 -2.43
H -3.06 -0.77 -3.46
H -1.44 -3.55 -0.54
H 0.55 -3.62 0.88
H 2.56 -2.50 1.64
H 4.66 -1.38 2.38
H 6.05 0.65 2.44
H 5.20 2.78 1.50
H 2.96 2.90 0.51
H 0.89 1.81 -0.08

Rotational constants (GHz): 0.576, 0.156, 0.135

### CN(C)CNC(=O)CO, C5H12N2O2

21
C5H12N2O2
C 0.07 2.25 1.14
N 0.13 0.89 1.64
C -1.19 0.28 1.66
C 1.09 0.08 0.94
N 0.83 -0.13 -0.49
C 0.23 -1.24 -0.97
O -0.15 -2.17 -0.27
C 0.04 -1.30 -2.47
O -0.61 -2.49 -2.83
H -0.32 2.31 0.12
H 1.07 2.69 1.16
H -0.57 2.84 1.78
H -1.66 0.26 0.67
H -1.83 0.86 2.33
H -1.12 -0.74 2.03
H 2.07 0.55 1.03
H 1.12 -0.91 1.39
H 1.10 0.58 -1.14
H 1.01 -1.23 -2.96
H -0.56 -0.44 -2.79
H -0.74 -2.96 -1.99

Rotational constants (GHz): 3.499, 0.819, 0.775